Calculated geometry (isolated molecules, Å, at the energy minimum):

29
C12H14O3
H 0.0856 -2.4756 -1.5453
C -1.2448 0.3949 1.7512
H 0.4829 -0.0263 -2.7425
H -0.9110 0.9328 2.6309
C -2.7368 0.3701 1.5179
H -3.2368 2.7548 1.9573
H 3.0867 -1.8449 0.1239
O -1.6595 -0.8581 -0.8617
C 0.4997 -1.8567 -0.7514
H -3.0667 -0.6680 1.3990
H -3.2094 0.4978 3.6125
C -0.3150 -0.1856 0.9784
C 3.7824 0.5293 -2.1921
O -3.1047 1.1316 0.3785
H 0.8355 -2.5008 0.0626
C -3.4757 0.9969 2.6814
C -0.6061 -0.9525 -0.2496
C 2.5195 0.6508 -2.7639
O -3.1239 2.3576 2.8262
H -2.7356 0.6514 -0.3750
C 3.9839 -0.3700 -1.1523
C 1.4650 -0.1238 -2.2976
H 4.9625 -0.4713 -0.7045
H 0.7276 -0.1246 1.2644
H 4.6025 1.1322 -2.5548
C 2.9259 -1.1435 -0.6847
H -4.5500 0.8828 2.5177
C 1.6600 -1.0304 -1.2542
H 2.3564 1.3491 -3.5726
SMILES: O=C(/C=C\[C@H](O)CO)Cc1ccccc1

28
C12H12F2O2
H -0.3883 -0.6585 -1.8453
F 4.1670 -2.6304 2.0993
H -0.5090 1.0264 1.2739
O 0.3709 0.6590 1.1506
C 0.5422 0.4089 -0.2273
C -3.5689 1.8115 -1.3800
C -3.9408 0.5930 0.6592
H -3.8944 2.5389 -2.1102
F 5.0884 -0.6510 2.1757
C -4.3623 1.5356 -0.2701
C 2.7003 -0.6099 0.5329
H 2.4690 -0.4288 1.5721
C 1.8608 -0.2491 -0.4410
C 3.9736 -1.2703 0.1918
C -1.9252 0.2003 -0.6271
C -0.5885 -0.4673 -0.7894
O 4.3676 -1.4912 -0.9333
H 5.7851 -2.1367 1.0306
H 0.5439 1.3551 -0.7859
C 4.8433 -1.7106 1.3674
H -1.7487 1.3656 -2.4218
H -4.5541 0.3679 1.5204
H -5.3039 2.0485 -0.1359
H 2.1391 -0.4523 -1.4695
H -0.5705 -1.4226 -0.2636
C -2.3597 1.1501 -1.5539
C -2.7293 -0.0702 0.4803
H -2.4078 -0.8120 1.2003
SMILES: O=C(/C=C/[C@H](O)Cc1ccccc1)C(F)F

32
C15H14O3
C -0.1054 2.6824 1.3620
H 1.6036 1.4027 1.5446
C -0.7308 3.5273 0.4452
H 0.9246 -6.1979 -4.1505
O -1.2013 0.3051 0.0580
O -0.1797 -3.5409 -2.6028
C 1.0222 -3.7425 -1.9848
C -1.7791 4.7536 2.2357
H -1.2153 -4.5025 -4.1038
H 1.6906 -1.0959 1.0232
H -1.3203 4.0661 4.2182
H -2.4222 5.5534 2.5738
H -0.3865 0.0243 1.9334
C -1.5616 4.5578 0.8776
C 0.7731 -5.3415 -3.5186
C -1.1596 3.9170 3.1597
C 0.7820 -0.9204 0.4573
H 2.6013 -5.2115 -2.2039
C 0.5045 -1.7215 -0.5733
C -0.3308 2.8906 2.7246
H -0.5586 3.3796 -0.6133
C 0.7354 1.5277 0.8951
H -0.3960 -1.5915 -1.1538
O 2.4991 -3.0024 -0.3503
H 0.1524 2.2460 3.4484
H -1.6989 1.0854 0.3185
C 1.4321 -2.8251 -0.9153
H -2.0343 5.2065 0.1537
C 1.6433 -4.8347 -2.5131
H 1.0957 1.7032 -0.1192
C -0.0697 0.2191 0.8993
C -0.3099 -4.5195 -3.5257
SMILES: O=C(/C=C/[C@H](O)Cc1ccccc1)c1ccco1

16
C5H7ClO3
H 0.2654 -1.9688 -3.0482
H -0.3387 0.5930 -2.6913
O -0.5733 1.7215 2.1658
H 1.1879 -0.9645 1.2603
C 0.3346 0.7083 2.3952
C -0.6336 -0.4246 -2.4107
C 0.5015 -0.1318 1.1803
C 0.0899 -0.7840 -1.1363
H -1.7080 -0.3989 -2.1971
Cl 1.9651 1.3821 2.8332
O -0.3485 -1.3290 -3.4334
H 0.0702 0.1000 3.2593
H -0.8186 0.9281 -0.0725
C -0.1351 0.0968 0.0315
O 0.8165 -1.7581 -1.1097
H -0.6753 2.2299 2.9736
SMILES: O=C(/C=C/[C@H](O)Cl)CO